Computed conformers (gas phase, atoms numbered as in the SMILES, hydrogens last, from a machine-learned potential, ±0.4 kJ/mol):

C[C@@H](CN)OB(O)[C@@H]1CCC[C@H](C(=O)O)C1:

conformer,shape,energy above the lowest (kJ/mol)
1,C1-C2-C3-N4 -63°; C2-C3-N4-H23 81°; C1-C2-O5-B6 84°; C2-O5-B6-O7 -1°; O5-B6-O7-H25 1°; B6 on C8 equatorial; C13 on C12 equatorial,0.0
2,C1-C2-C3-N4 -63°; C2-C3-N4-H23 -166°; C1-C2-O5-B6 145°; C2-O5-B6-O7 177°; O5-B6-O7-H25 -179°; B6 on C8 equatorial; C13 on C12 equatorial,5.2
3,C1-C2-C3-N4 -62°; C2-C3-N4-H23 79°; C1-C2-O5-B6 -59°; C2-O5-B6-O7 -1°; O5-B6-O7-H25 0°; B6 on C8 equatorial; C13 on C12 equatorial,13.2
4,C1-C2-C3-N4 -177°; C2-C3-N4-H23 -56°; C1-C2-O5-B6 -61°; C2-O5-B6-O7 0°; O5-B6-O7-H25 180°; B6 on C8 equatorial; C13 on C12 equatorial,19.8

C[C@@H](CN)O[C@@]1(N)CC[C@@](NO)(NCC(N)=O)C1:

conformer,shape,energy above the lowest (kJ/mol)
1,C1-C2-C3-N4 60°; C2-C3-N4-H25 62°; C1-C2-O5-C6 119°; C2-O5-C6-N7 -179°; O5-C6-N7-H27 -60°; hydrogen bond N11-H···N7 2.30 Å,0.0
2,C1-C2-C3-N4 66°; C2-C3-N4-H25 37°; C1-C2-O5-C6 167°; C2-O5-C6-N7 88°; O5-C6-N7-H27 -59°; hydrogen bond N11-H···N7 2.25 Å,11.9
3,C1-C2-C3-N4 179°; C2-C3-N4-H25 -62°; C1-C2-O5-C6 111°; C2-O5-C6-N7 59°; O5-C6-N7-H27 67°; hydrogen bond N16-H···O12 2.23 Å,14.1
4,C1-C2-C3-N4 52°; C2-C3-N4-H25 180°; C1-C2-O5-C6 -72°; C2-O5-C6-N7 -71°; O5-C6-N7-H27 67°; hydrogen bond N7-H···N4 2.09 Å; hydrogen bond N11-H···N7 2.24 Å,16.7
5,C1-C2-C3-N4 60°; C2-C3-N4-H25 -179°; C1-C2-O5-C6 62°; C2-O5-C6-N7 157°; O5-C6-N7-H27 -54°; hydrogen bond N11-H···N7 2.15 Å,17.7

C[C@@H](CN)O[C@@]1(N)CC[C@](NO)(NCC(N)=O)C1:

conformer,shape,energy above the lowest (kJ/mol)
1,C1-C2-C3-N4 63°; C2-C3-N4-H25 -66°; C1-C2-O5-C6 125°; C2-O5-C6-N7 58°; O5-C6-N7-H27 178°; hydrogen bond O12-H···O17 1.86 Å,0.0
2,C1-C2-C3-N4 62°; C2-C3-N4-H25 52°; C1-C2-O5-C6 108°; C2-O5-C6-N7 -64°; O5-C6-N7-H27 -54°,7.4
3,C1-C2-C3-N4 178°; C2-C3-N4-H25 174°; C1-C2-O5-C6 103°; C2-O5-C6-N7 55°; O5-C6-N7-H27 -76°,16.5
4,C1-C2-C3-N4 63°; C2-C3-N4-H25 -67°; C1-C2-O5-C6 110°; C2-O5-C6-N7 -63°; O5-C6-N7-H27 -70°,18.2
5,C1-C2-C3-N4 179°; C2-C3-N4-H25 -70°; C1-C2-O5-C6 102°; C2-O5-C6-N7 61°; O5-C6-N7-H27 47°; hydrogen bond N16-H···O12 2.08 Å,18.8

C[C@@H](CN)O[C@]1(N)CC[C@@](NO)(NCC(N)=O)C1:

conformer,shape,energy above the lowest (kJ/mol)
1,C1-C2-C3-N4 82°; C2-C3-N4-H25 -96°; C1-C2-O5-C6 140°; C2-O5-C6-N7 -65°; O5-C6-N7-H27 -48°; hydrogen bond N4-H···O5 2.16 Å; hydrogen bond O12-H···N4 1.89 Å,0.0
2,C1-C2-C3-N4 -179°; C2-C3-N4-H25 62°; C1-C2-O5-C6 67°; C2-O5-C6-N7 31°; O5-C6-N7-H27 74°; hydrogen bond N11-H···O5 2.22 Å; hydrogen bond O12-H···O17 1.85 Å,5.7
3,C1-C2-C3-N4 60°; C2-C3-N4-H25 -65°; C1-C2-O5-C6 65°; C2-O5-C6-N7 40°; O5-C6-N7-H27 53°; hydrogen bond N11-H···O5 2.26 Å; hydrogen bond O12-H···O17 1.88 Å,6.3
4,C1-C2-C3-N4 -64°; C2-C3-N4-H25 -57°; C1-C2-O5-C6 69°; C2-O5-C6-N7 36°; O5-C6-N7-H27 164°; hydrogen bond O12-H···O17 1.87 Å,25.1
5,C1-C2-C3-N4 -67°; C2-C3-N4-H25 171°; C1-C2-O5-C6 126°; C2-O5-C6-N7 179°; O5-C6-N7-H27 -55°; hydrogen bond O12-H···N13 2.18 Å,26.2

C[C@@H](CN)O[C@@H]1CCCCC[C@@]2(C)CCN[C@@H]12:

conformer,shape,energy above the lowest (kJ/mol)
1,C1-C2-C3-N4 -166°; C2-C3-N4-H24 -165°; C1-C2-O5-C6 85°; C2-O5-C6-C7 -134°; hydrogen bond N16-H···N4 2.26 Å,0.0
2,C1-C2-C3-N4 59°; C2-C3-N4-H24 174°; C1-C2-O5-C6 158°; C2-O5-C6-C7 -93°; hydrogen bond N16-H···O5 2.12 Å,3.4
3,C1-C2-C3-N4 61°; C2-C3-N4-H24 61°; C1-C2-O5-C6 68°; C2-O5-C6-C7 -108°,5.3
4,C1-C2-C3-N4 -66°; C2-C3-N4-H24 -166°; C1-C2-O5-C6 149°; C2-O5-C6-C7 -83°,6.1
5,C1-C2-C3-N4 -61°; C2-C3-N4-H24 -164°; C1-C2-O5-C6 72°; C2-O5-C6-C7 -113°; hydrogen bond N16-H···O5 2.16 Å,8.8

C[C@@H](CN)O[C@@H]1CCCCC[C@]2(C)CCN[C@@H]12:

conformer,shape,energy above the lowest (kJ/mol)
1,C1-C2-C3-N4 -179°; C2-C3-N4-H24 -70°; C1-C2-O5-C6 140°; C2-O5-C6-C7 -86°; hydrogen bond N4-H···N16 2.24 Å,0.0
2,C1-C2-C3-N4 64°; C2-C3-N4-H24 -65°; C1-C2-O5-C6 83°; C2-O5-C6-C7 -140°,11.5
3,C1-C2-C3-N4 64°; C2-C3-N4-H24 50°; C1-C2-O5-C6 74°; C2-O5-C6-C7 -120°,12.7
4,C1-C2-C3-N4 -59°; C2-C3-N4-H24 79°; C1-C2-O5-C6 84°; C2-O5-C6-C7 -134°,14.5
5,C1-C2-C3-N4 -66°; C2-C3-N4-H24 -72°; C1-C2-O5-C6 74°; C2-O5-C6-C7 -119°,15.7